## Enthalpies of homolysis (calculated, gas phase, 298.15 K, some bonds left out, ±2 kJ/mol)

### CN(CS(C)=O)[N+](=O)[O-]

bond  radicals formed                    enthalpy of homolysis (kJ/mol)
C-H   [CH2]S(=O)CN(C)[N+](=O)[O-] + [H]  422.9
C-H   CN([CH]S(C)=O)[N+](=O)[O-] + [H]   397.0
C-H   [CH2]N(CS(C)=O)[N+](=O)[O-] + [H]  393.8
C-N   C[N][N+](=O)[O-] + [CH2]S(C)=O     350.9
C-S   CN(C[S]=O)[N+](=O)[O-] + [CH3]     233.5
C-S   [CH2]N(C)[N+](=O)[O-] + C[S]=O     190.5
N-N   C[N]CS(C)=O + O=[N+][O-]           185.6

### CCc1cc(C)c(S(=O)(=O)c2cccnc2)cc1P(C)C

bond  radicals formed                                   enthalpy of homolysis (kJ/mol)
C-H   CCc1cc(C)c(S(=O)(=O)c2c[c]cnc2)cc1P(C)C + [H]     475.2
C-H   CCc1cc(C)c(S(=O)(=O)c2[c]ccnc2)cc1P(C)C + [H]     475.1
C-H   CCc1[c]c(C)c(S(=O)(=O)c2cccnc2)cc1P(C)C + [H]     469.9
C-H   CCc1cc(C)c(S(=O)(=O)c2cccnc2)[c]c1P(C)C + [H]     469.4
C-H   CCc1cc(C)c(S(=O)(=O)c2[c]nccc2)cc1P(C)C + [H]     452.6
C-H   CCc1cc(C)c(S(=O)(=O)c2cc[c]nc2)cc1P(C)C + [H]     451.1
C-C   CCc1c[c]c(S(=O)(=O)c2cccnc2)cc1P(C)C + [CH3]      437.4
C-C   [CH2]C + Cc1c[c]c(P(C)C)cc1S(=O)(=O)c1cccnc1      426.1
C-H   [CH2]Cc1cc(C)c(S(=O)(=O)c2cccnc2)cc1P(C)C + [H]   424.7
C-H   [CH2]P(C)c1cc(S(=O)(=O)c2cccnc2)c(C)cc1CC + [H]   406.5
C-H   [CH2]c1cc(CC)c(P(C)C)cc1S(=O)(=O)c1cccnc1 + [H]   377.1
C-H   C[CH]c1cc(C)c(S(=O)(=O)c2cccnc2)cc1P(C)C + [H]    363.9
C-P   CCc1[c]cc(S(=O)(=O)c2cccnc2)c(C)c1 + C[P]C        359.3
C-S   CCc1cc(C)[c]cc1P(C)C + O=[S](=O)c1cccnc1          348.9
C-S   CCc1cc(C)c([S](=O)=O)cc1P(C)C + [c]1cccnc1        340.7
C-C   [CH3] + [CH2]c1cc(C)c(S(=O)(=O)c2cccnc2)cc1P(C)C  323.7
C-P   CCc1cc(C)c(S(=O)(=O)c2cccnc2)cc1[P]C + [CH3]      293.4

### CC(=O)OC1CC1C=O

bond  radicals formed            enthalpy of homolysis (kJ/mol)
C-H   CC(=O)OC1[CH]C1C=O + [H]   462.0
C-H   CC(=O)O[C]1CC1C=O + [H]    445.2
C-H   CC(=O)OC1C[C]1C=O + [H]    442.7
C-H   [CH2]C(=O)OC1CC1C=O + [H]  411.6
C-O   CC([O])=O + O=CC1[CH]C1    403.3
C-C   [CH3] + O=[C]OC1CC1C=O     397.5
C-C   CC(=O)OC1[CH]C1 + [CH]=O   396.9
C-H   CC(=O)OC1CC1[C]=O + [H]    378.0

### Nc1c[nH]c(O)c1

bond  radicals formed          enthalpy of homolysis (kJ/mol)
C-H   Nc1[c]c(O)[nH]c1 + [H]   504.0
C-O   Nc1c[c][nH]c1 + [OH]     483.2
C-H   Nc1[c][nH]c(O)c1 + [H]   456.8
C-N   [NH2] + Oc1c[c]c[nH]1    441.9
N-H   [NH]c1c[nH]c(O)c1 + [H]  348.6
N-H   NC1=C[N]C(O)=C1 + [H]    306.3
O-H   Nc1c[nH]c([O])c1 + [H]   269.8

### O=C(O)C1CCN(C2CC2)C(=O)C1

bond  radicals formed                     enthalpy of homolysis (kJ/mol)
O-H   [O]C(=O)C1CCN(C2CC2)C(=O)C1 + [H]   459.8
C-O   O=[C]C1CCN(C2CC2)C(=O)C1 + [OH]     458.2
C-H   O=C(O)C1CCN(C2[CH]C2)C(=O)C1 + [H]  456.5
C-H   O=C(O)C1CCN([C]2CC2)C(=O)C1 + [H]   426.7
C-N   O=C1CC(C(=O)O)CC[N]1 + [CH]1CC1     424.0
C-H   O=C(O)C1[CH]CN(C2CC2)C(=O)C1 + [H]  420.4
C-H   O=C(O)C1[CH]C(=O)N(C2CC2)CC1 + [H]  394.5
C-H   O=C(O)C1C[CH]N(C2CC2)C(=O)C1 + [H]  380.7
C-C   O=[C]O + O=C1C[CH]CCN1C1CC1         380.5
C-H   O=C(O)[C]1CCN(C2CC2)C(=O)C1 + [H]   378.5

### C1CC2CSCSC2C1

bond  radicals formed         enthalpy of homolysis (kJ/mol)
C-H   [CH]1CCC2SCSCC12 + [H]  412.7
C-H   [CH]1CCC2CSCSC12 + [H]  407.7
C-H   [CH]1CC2CSCSC2C1 + [H]  404.6
C-H   [CH]1SCSC2CCCC12 + [H]  391.9
C-H   C1C[C]2CSCSC2C1 + [H]   386.6
C-H   C1C[C]2SCSCC2C1 + [H]   378.4
C-H   [CH]1SCC2CCCC2S1 + [H]  369.1

### O=C(NC1CCCNC1)c1ccc(S)c(C#CCO)c1

bond  radicals formed                            enthalpy of homolysis (kJ/mol)
C-C   O=C(NC1CCCNC1)c1c[c]c(S)cc1 + [C]#CCO      591.6
C-C   [C]#Cc1cc(C(=O)NC2CCCNC2)ccc1S + [CH2]O    482.3
C-H   O=C(NC1CCCNC1)c1[c]c(C#CCO)c(S)cc1 + [H]   467.4
C-H   O=C(NC1CCCNC1)c1c[c]c(S)c(C#CCO)c1 + [H]   466.3
C-H   O=C(NC1CCCNC1)c1[c]cc(S)c(C#CCO)c1 + [H]   464.1
N-H   O=C([N]C1CCCNC1)c1ccc(S)c(C#CCO)c1 + [H]   443.8
O-H   [O]CC#Cc1cc(C(=O)NC2CCCNC2)ccc1S + [H]     439.3
C-H   O=C(NC1C[CH]CNC1)c1ccc(S)c(C#CCO)c1 + [H]  421.3
C-C   O=[C]NC1CCCNC1 + OCC#Cc1c[c]ccc1S          420.4
C-H   O=C(NC1[CH]CCNC1)c1ccc(S)c(C#CCO)c1 + [H]  417.2
C-N   O=[C]c1ccc(S)c(C#CCO)c1 + [NH]C1CCCNC1     406.4
C-N   [NH]C(=O)c1ccc(S)c(C#CCO)c1 + [CH]1CCCNC1  404.8
C-H   O=C(N[C]1CCCNC1)c1ccc(S)c(C#CCO)c1 + [H]   402.6
N-H   O=C(NC1CCC[N]C1)c1ccc(S)c(C#CCO)c1 + [H]   402.0
C-H   O=C(NC1CC[CH]NC1)c1ccc(S)c(C#CCO)c1 + [H]  385.3
C-H   O=C(NC1[CH]NCCC1)c1ccc(S)c(C#CCO)c1 + [H]  382.3
C-S   O=C(NC1CCCNC1)c1cc[c]c(C#CCO)c1 + [SH]     372.8
S-H   O=C(NC1CCCNC1)c1ccc([S])c(C#CCO)c1 + [H]   347.9
C-H   O=C(NC1CCCNC1)c1ccc(S)c(C#C[CH]O)c1 + [H]  339.2
C-O   [CH2]C#Cc1cc(C(=O)NC2CCCNC2)ccc1S + [OH]   325.3

### N#Cc1cccc(CN)c1O

bond  radicals formed              enthalpy of homolysis (kJ/mol)
C-C   [C]#N + NCc1ccc[c]c1O        568.0
C-O   N#Cc1[c]c(CN)ccc1 + [OH]     494.6
C-H   N#Cc1[c]ccc(CN)c1O + [H]     478.6
C-H   N#Cc1c[c]cc(CN)c1O + [H]     477.9
C-H   N#Cc1cc[c]c(CN)c1O + [H]     470.8
N-H   N#Cc1cccc(C[NH])c1O + [H]    428.7
C-C   N#Cc1ccc[c]c1O + [CH2]N      426.7
O-H   N#Cc1cccc(CN)c1[O] + [H]     387.5
C-H   N#Cc1cccc([CH]N)c1O + [H]    346.5
C-N   [CH2]c1cccc(C#N)c1O + [NH2]  321.0